# Calculated conformers (gas phase, atoms numbered as in the SMILES, hydrogens last, ±0.004 eV)

## C#C[C@@H]1C[C@@H]2CCCC[C@H](C(F)F)[C@@H]2C1

conformer: shape, energy above the lowest (eV)
1: C9-C10-C11-F12 179°, 0.000
2: C9-C10-C11-F12 170°, 0.007
3: C9-C10-C11-F12 -59°, 0.029
4: C9-C10-C11-F12 60°, 0.041
5: C9-C10-C11-F12 -69°, 0.112

## C#C[C@@H]1C[C@@H]2CCCC[C@H](C(F)F)[C@H]2C1

1: C9-C10-C11-F12 59°, 0.000
2: C9-C10-C11-F12 -66°, 0.035
3: C9-C10-C11-F12 -72°, 0.038
4: C9-C10-C11-F12 164°, 0.062
5: C9-C10-C11-F12 -70°, 0.084

## CC(=O)Oc1c([C@@H](O)P(C)C)ccc2ncnnc12

1: C1-C2-O4-C5 -166°; C2-O4-C5-C6 -114°; C5-C6-C7-O8 148°; C6-C7-O8-H24 172°; C6-C7-P9-C10 -45°, 0.000
2: C1-C2-O4-C5 164°; C2-O4-C5-C6 126°; C5-C6-C7-O8 140°; C6-C7-O8-H24 168°; C6-C7-P9-C10 63°, 0.001
3: C1-C2-O4-C5 174°; C2-O4-C5-C6 115°; C5-C6-C7-O8 160°; C6-C7-O8-H24 -69°; C6-C7-P9-C10 -69°, 0.009
4: C1-C2-O4-C5 -166°; C2-O4-C5-C6 -114°; C5-C6-C7-O8 155°; C6-C7-O8-H24 -173°; C6-C7-P9-C10 -171°, 0.049

## CCCC(=O)c1cccc(C2CC2)c1

1: C1-C2-C3-C4 71°; C2-C3-C4-O5 9°; C3-C4-C6-C7 -5°; C9-C10-C11-C12 -145°, 0.000
2: C1-C2-C3-C4 -180°; C2-C3-C4-O5 0°; C3-C4-C6-C7 180°; C9-C10-C11-C12 35°, 0.012
3: C1-C2-C3-C4 71°; C2-C3-C4-O5 9°; C3-C4-C6-C7 174°; C9-C10-C11-C12 -145°, 0.015
4: C1-C2-C3-C4 -71°; C2-C3-C4-O5 -9°; C3-C4-C6-C7 -174°; C9-C10-C11-C12 35°, 0.016
5: C1-C2-C3-C4 180°; C2-C3-C4-O5 0°; C3-C4-C6-C7 -180°; C9-C10-C11-C12 127°, 0.049

## N[C@@H](Cc1ccncc1)c1ccc(F)cc1

1: H17-N1-C2-C3 179°; N1-C2-C3-C4 -64°; C2-C3-C4-C5 -81°; N1-C2-C10-C11 -42°, 0.000
2: H17-N1-C2-C3 62°; N1-C2-C3-C4 -178°; C2-C3-C4-C5 -95°; N1-C2-C10-C11 142°, 0.001
3: H17-N1-C2-C3 60°; N1-C2-C3-C4 -176°; C2-C3-C4-C5 87°; N1-C2-C10-C11 141°, 0.002
4: H17-N1-C2-C3 -179°; N1-C2-C3-C4 65°; C2-C3-C4-C5 88°; N1-C2-C10-C11 154°, 0.031
5: H17-N1-C2-C3 63°; N1-C2-C3-C4 67°; C2-C3-C4-C5 -84°; N1-C2-C10-C11 -33°, 0.044

## CCCc1ccncc1CC

1: C1-C2-C3-C4 180°; C2-C3-C4-C5 -90°; C8-C9-C10-C11 -92°, 0.000
2: C1-C2-C3-C4 -65°; C2-C3-C4-C5 95°; C8-C9-C10-C11 90°, 0.012